Enthalpies of isomers, computed (gas phase, 298.15 K)

C8H18NO2P (±0.2 kcal/mol):

| isomer | relative enthalpy (kcal/mol) |
| --- | --- |
| CCC[P@](CCO)[C@@]1(N)C[C@@H]1O | 0.0 |
| CCC[P@](CCO)[C@]1(N)C[C@H]1O | 0.4 |
| CCC[P@](CCO)[C@]1(N)C[C@@H]1O | 1.6 |
| CCC[P@](CCO)[C@@]1(N)C[C@H]1O | 2.1 |

C7H7BrOS (±0.5 kcal/mol):

| isomer | relative enthalpy (kcal/mol) |
| --- | --- |
| O=C(CBr)Cc1cccs1 | 0.0 |
| O=CC[C@H](Br)c1cccs1 | 4.0 |
| O/C(=C\Br)Cc1cccs1 | 7.3 |